**Calculated deprotonation enthalpies (isolated molecules, 298.15 K, from a machine-learned potential, ±0.5 kcal/mol)**

Cc1cc2cccc(S)c2[nH]1:

{"ion_formed": "Cc1cc2cccc([S-])c2[nH]1", "atom": "S", "deprotonation_enthalpy_kcal_per_mol": 335.6}
{"ion_formed": "Cc1cc2cccc(S)c2[n-]1", "atom": "N", "deprotonation_enthalpy_kcal_per_mol": 343.6}

C#CCC(O)CCN:

{"ion_formed": "C#CCC([O-])CCN", "atom": "O", "deprotonation_enthalpy_kcal_per_mol": 363.9}
{"ion_formed": "[C-]#CCC(O)CCN", "atom": "C", "deprotonation_enthalpy_kcal_per_mol": 371.7}